# Electron affinities of radicals (computed, isolated molecules, 298.15 K, ±1.9 kJ/mol)

radical: anion, electron affinity (kJ/mol)
- COCC(C[NH])CO: COCC(C[NH-])CO, 151
- O=C1C[C](O)C(=O)N1: O=C1C[C-](O)C(=O)N1, 156
- COOC(C)CC[O]: COOC(C)CC[O-], 205
- COCC(CN)C[O]: COCC(CN)C[O-], 211
- C#C[CH]C(=O)OCCl: C#C[CH-]C(=O)OCCl, 231
- O=C1[CH]C(O)C(=O)N1: O=C1[CH-]C(O)C(=O)N1, 237
- [O]C1CC(=O)NC1=O: O=C1CC([O-])C(=O)N1, 273
- [C]#CCC(=O)OCCl: [C-]#CCC(=O)OCCl, 332